Heats of reaction (calculated, isolated molecules, 298.15 K, machine-learned potential, ±0.9 kcal/mol)

{"reaction": "CC(=O)NC1CCC(=O)C(C(C)(C)C)C1 + C#N (hydrogen cyanide) ⇌ CC(=O)NC1CCC(O)(C#N)C(C(C)(C)C)C1", "type": "addition of hydrogen cyanide to the carbonyl group", "heat_of_reaction_kcal_per_mol": -8.7}